**Calculated conformers (gas phase, atoms numbered as in the SMILES, hydrogens last, ±0.4 kJ/mol)**

CC(=O)N[C@@H]1CC[C@@H]2OCCC[C@@]21[C@@H](C)c1ccoc1:

conformer  shape                                                                                                                                     energy above the lowest (kJ/mol)
1          C1-C2-N4-C5 -175°; C2-N4-C5-C6 -127°; C12-C13-C14-C15 -174°; C13-C14-C16-C17 83°; C7 on C8 axial; C14 on C13 axial; C5 on C13 equatorial  0.0
2          C1-C2-N4-C5 178°; C2-N4-C5-C6 -112°; C12-C13-C14-C15 50°; C13-C14-C16-C17 81°; C7 on C8 axial; C14 on C13 axial; C5 on C13 axial          9.1
3          C1-C2-N4-C5 175°; C2-N4-C5-C6 -107°; C12-C13-C14-C15 -72°; C13-C14-C16-C17 77°                                                            12.8
4          C1-C2-N4-C5 7°; C2-N4-C5-C6 -100°; C12-C13-C14-C15 -164°; C13-C14-C16-C17 -70°; C7 on C8 axial; C14 on C13 axial; C5 on C13 equatorial    13.6

CC(=O)N[C@@H]1CC[C@@H]2OCCC[C@]21[C@@H](C)c1ccoc1:

conformer  shape                                                                                                                                          energy above the lowest (kJ/mol)
1          C1-C2-N4-C5 177°; C2-N4-C5-C6 -153°; C12-C13-C14-C15 45°; C13-C14-C16-C17 -91°; C7 on C8 equatorial; C14 on C13 axial; C5 on C13 equatorial    0.0
2          C1-C2-N4-C5 175°; C2-N4-C5-C6 -149°; C12-C13-C14-C15 45°; C13-C14-C16-C17 92°; C7 on C8 equatorial; C14 on C13 axial; C5 on C13 equatorial     2.0
3          C1-C2-N4-C5 -167°; C2-N4-C5-C6 -156°; C12-C13-C14-C15 -69°; C13-C14-C16-C17 125°; C7 on C8 equatorial; C14 on C13 axial; C5 on C13 equatorial  4.3
4          C1-C2-N4-C5 -170°; C2-N4-C5-C6 -156°; C12-C13-C14-C15 -59°; C13-C14-C16-C17 121°; C7 on C8 equatorial; C14 on C13 axial; C5 on C13 equatorial  4.3
5          C1-C2-N4-C5 -172°; C2-N4-C5-C6 -157°; C12-C13-C14-C15 -65°; C13-C14-C16-C17 127°; C7 on C8 equatorial; C14 on C13 axial; C5 on C13 equatorial  5.1

CC(=O)N[C@@H]1CC[C@@H]2OCCC[C@]21[C@H](C)c1ccoc1:

conformer  shape                                                                                                                                           energy above the lowest (kJ/mol)
1          C1-C2-N4-C5 -171°; C2-N4-C5-C6 -151°; C12-C13-C14-C15 -150°; C13-C14-C16-C17 107°; C7 on C8 equatorial; C14 on C13 axial; C5 on C13 equatorial  0.0
2          C1-C2-N4-C5 178°; C2-N4-C5-C6 -128°; C12-C13-C14-C15 168°; C13-C14-C16-C17 -143°; C7 on C8 equatorial; C14 on C13 axial; C5 on C13 equatorial   3.4
3          C1-C2-N4-C5 180°; C2-N4-C5-C6 -154°; C12-C13-C14-C15 36°; C13-C14-C16-C17 84°; C7 on C8 equatorial; C14 on C13 axial; C5 on C13 equatorial      3.9
4          C1-C2-N4-C5 177°; C2-N4-C5-C6 -149°; C12-C13-C14-C15 43°; C13-C14-C16-C17 -88°; C7 on C8 equatorial; C14 on C13 axial; C5 on C13 equatorial     6.8
5          C1-C2-N4-C5 -180°; C2-N4-C5-C6 -156°; C12-C13-C14-C15 -45°; C13-C14-C16-C17 83°; C7 on C8 equatorial; C14 on C13 axial; C5 on C13 equatorial    10.8